Computed geometry and vibrations (isolated molecules, Å, at the energy minimum):

C[Si](C)(C)[C@H]1CC[C@H](S)C1, C8H18SSi

28
C[Si](C)(C)[C@H]1CC[C@H](S)C1
C 1.502 -1.422 1.901
Si 0.920 0.173 1.118
C 2.276 0.855 0.022
C 0.517 1.423 2.448
C -0.615 -0.153 0.094
C -1.180 1.107 -0.623
C -1.377 0.706 -2.097
C -1.453 -0.820 -2.088
S -3.149 -1.291 -1.611
C -0.421 -1.193 -1.026
H 1.750 -2.168 1.144
H 0.732 -1.847 2.547
H 2.393 -1.258 2.509
H 1.966 1.773 -0.479
H 2.573 0.139 -0.746
H 3.163 1.087 0.614
H 0.183 2.366 2.013
H 1.388 1.634 3.070
H -0.278 1.060 3.102
H -1.389 -0.533 0.767
H -0.515 1.970 -0.553
H -2.126 1.402 -0.172
H -0.500 0.991 -2.683
H -2.246 1.174 -2.557
H -1.239 -1.252 -3.063
H -2.921 -2.604 -1.495
H 0.570 -1.100 -1.484
H -0.524 -2.218 -0.670

Frequencies (harmonic, cm-1): 25, 50, 89, 131, 143, 150, 158, 168, 186, 199, 204, 215, 273, 306, 310, 377, 516, 623, 632, 674, 694, 698, 702, 750, 762, 782, 824, 857, 860, 873, 880, 921, 939, 954, 971, 1014, 1071, 1085, 1152, 1177, 1204, 1268, 1280, 1282, 1287, 1288, 1294, 1306, 1337, 1341, 1356, 1458, 1460, 1460, 1471, 1471, 1477, 1484, 1496, 1512, 2701, 3008, 3025, 3026, 3026, 3035, 3041, 3051, 3091, 3091, 3093, 3106, 3108, 3108, 3108, 3109, 3110, 3110
Zero-point energy: 151.4 kcal/mol
Entropy at 298.15 K (vibrations below 60 cm^-1 counted as 60): 492.3 J/(mol K)
Rotational constants (GHz): 1.737, 0.520, 0.499

C[Si](C)(C)[C@H]1CC[C@@H](S)C1, C8H18SSi

28
C[Si](C)(C)[C@H]1CC[C@@H](S)C1
C 1.678 0.640 2.352
Si 0.090 0.189 1.474
C -0.239 -1.641 1.678
C -1.334 1.165 2.190
C 0.259 0.591 -0.351
C 1.387 -0.203 -1.078
C 0.734 -0.817 -2.328
C -0.481 0.070 -2.582
S -1.624 -0.745 -3.727
C -1.014 0.310 -1.175
H 1.606 0.440 3.423
H 1.909 1.699 2.228
H 2.522 0.068 1.964
H -1.173 -1.937 1.197
H 0.562 -2.245 1.250
H -0.317 -1.900 2.735
H -1.447 0.975 3.259
H -2.275 0.901 1.705
H -1.181 2.238 2.058
H 0.483 1.659 -0.433
H 2.199 0.469 -1.358
H 1.828 -0.982 -0.454
H 0.385 -1.829 -2.113
H 1.407 -0.870 -3.183
H -0.157 1.015 -3.023
H -2.553 0.217 -3.741
H -1.517 -0.603 -0.843
H -1.737 1.124 -1.125

Frequencies (harmonic, cm-1): 13, 43, 88, 136, 149, 157, 161, 170, 184, 196, 208, 211, 234, 312, 322, 385, 455, 537, 630, 675, 698, 700, 706, 759, 763, 808, 841, 857, 861, 873, 877, 923, 948, 963, 988, 1020, 1064, 1086, 1154, 1196, 1224, 1259, 1280, 1287, 1288, 1289, 1295, 1322, 1329, 1347, 1358, 1458, 1460, 1461, 1471, 1471, 1477, 1490, 1500, 1516, 2701, 3017, 3025, 3026, 3026, 3029, 3035, 3047, 3056, 3087, 3094, 3107, 3108, 3108, 3109, 3110, 3110, 3112
Zero-point energy: 151.3 kcal/mol
Entropy at 298.15 K (vibrations below 60 cm^-1 counted as 60): 493.6 J/(mol K)
Rotational constants (GHz): 1.831, 0.483, 0.447